Computed interaction energies (gas phase, molecules kept rigid in the shapes that they have in contact, zero with the same shapes far apart, machine-learned potential, ±0.1 kcal/mol)

C=C=CC#CC and c1ccccc1 (benzene), C···C

distance (Å): interaction energy (kcal/mol)
3.04: -2.1
3.24: -3.5
3.44: -3.8
3.64: -3.6
3.84: -3.2
4.14: -2.6
4.44: -1.9
4.94: -1.2
5.44: -0.7
6.44: -0.3
7.44: -0.1
9.44: 0.0

O=COCCF and NC=O (formamide), O···H

1.57: -3.1
1.77: -7.9
1.97: -9.0
2.17: -8.4
2.37: -7.3
2.67: -5.6
2.97: -4.2
3.47: -2.6
3.97: -1.7
4.97: -0.8
5.97: -0.4
7.97: -0.2

CONC(N)=S and c1ccccc1 (benzene), S···C

3.46: -3.8
3.66: -5.2
3.86: -5.6
4.06: -5.4
4.26: -4.9
4.56: -4.1
4.86: -3.3
5.36: -2.3
5.86: -1.6
6.86: -0.8
7.86: -0.4
9.86: -0.1

N#CCC[SiH3] and C=C (ethylene), Si···C

3.54: -2.0
3.74: -2.8
3.94: -3.0
4.14: -2.9
4.34: -2.6
4.64: -2.1
4.94: -1.6
5.44: -1.1
5.94: -0.7
6.94: -0.3
7.94: -0.1
9.94: 0.0